Enthalpies of homolysis (calculated, gas phase, 298.15 K, ±0.03 eV):

CCc1ccc2cc(S(C)(=O)=O)oc2c1

| bond | radicals formed | enthalpy of homolysis (eV) |
| --- | --- | --- |
| C-S | CCc1ccc2cc([S](=O)=O)oc2c1 + [CH3] (methyl radical) | 3.180 |
| C-C | [CH3] (methyl radical) + [CH2]c1ccc2cc(S(C)(=O)=O)oc2c1 | 3.336 |
| C-S | CCc1ccc2c[c]oc2c1 + C[S](=O)=O | 3.726 |
| C-H | C[CH]c1ccc2cc(S(C)(=O)=O)oc2c1 + [H] (hydrogen atom) | 3.746 |
| C-H | [CH2]Cc1ccc2cc(S(C)(=O)=O)oc2c1 + [H] (hydrogen atom) | 4.413 |
| C-C | [CH2]C (ethyl radical) + CS(=O)(=O)c1cc2cc[c]cc2o1 | 4.464 |
| C-H | [CH2]S(=O)(=O)c1cc2ccc(CC)cc2o1 + [H] (hydrogen atom) | 4.516 |
| C-H | CCc1[c]cc2cc(S(C)(=O)=O)oc2c1 + [H] (hydrogen atom) | 4.915 |
| C-H | CCc1c[c]c2cc(S(C)(=O)=O)oc2c1 + [H] (hydrogen atom) | 4.934 |
| C-H | CCc1[c]c2oc(S(C)(=O)=O)cc2cc1 + [H] (hydrogen atom) | 5.004 |
| C-H | CCc1ccc2[c]c(S(C)(=O)=O)oc2c1 + [H] (hydrogen atom) | 5.279 |

CCc1ccc2ccoc2c1

| bond | radicals formed | enthalpy of homolysis (eV) |
| --- | --- | --- |
| C-C | [CH3] (methyl radical) + [CH2]c1ccc2ccoc2c1 | 3.327 |
| C-H | C[CH]c1ccc2ccoc2c1 + [H] (hydrogen atom) | 3.750 |
| C-H | [CH2]Cc1ccc2ccoc2c1 + [H] (hydrogen atom) | 4.407 |
| C-C | [CH2]C (ethyl radical) + [c]1ccc2ccoc2c1 | 4.439 |
| C-H | CCc1[c]cc2ccoc2c1 + [H] (hydrogen atom) | 4.903 |
| C-H | CCc1c[c]c2ccoc2c1 + [H] (hydrogen atom) | 4.909 |
| C-H | CCc1[c]c2occc2cc1 + [H] (hydrogen atom) | 4.982 |
| C-H | CCc1ccc2c[c]oc2c1 + [H] (hydrogen atom) | 5.178 |
| C-H | CCc1ccc2[c]coc2c1 + [H] (hydrogen atom) | 5.205 |

CN(C)c1cc2ccc(C#N)cc2o1

| bond | radicals formed | enthalpy of homolysis (eV) |
| --- | --- | --- |
| C-N | [CH3] (methyl radical) + C[N]c1cc2ccc(C#N)cc2o1 | 2.780 |
| C-H | [CH2]N(C)c1cc2ccc(C#N)cc2o1 + [H] (hydrogen atom) | 4.032 |
| C-N | C[N]C + N#Cc1ccc2c[c]oc2c1 | 4.682 |
| C-H | CN(C)c1cc2[c]cc(C#N)cc2o1 + [H] (hydrogen atom) | 4.943 |
| C-H | CN(C)c1cc2c[c]c(C#N)cc2o1 + [H] (hydrogen atom) | 4.970 |
| C-H | CN(C)c1cc2ccc(C#N)[c]c2o1 + [H] (hydrogen atom) | 5.054 |
| C-H | CN(C)c1[c]c2ccc(C#N)cc2o1 + [H] (hydrogen atom) | 5.245 |
| C-C | CN(C)c1cc2cc[c]cc2o1 + [C]#N | 5.879 |

CN(C)c1cc2ccc(C(=O)O)cc2o1

| bond | radicals formed | enthalpy of homolysis (eV) |
| --- | --- | --- |
| C-N | [CH3] (methyl radical) + C[N]c1cc2ccc(C(=O)O)cc2o1 | 2.760 |
| C-H | [CH2]N(C)c1cc2ccc(C(=O)O)cc2o1 + [H] (hydrogen atom) | 3.990 |
| C-N | C[N]C + O=C(O)c1ccc2c[c]oc2c1 | 4.656 |
| O-H | CN(C)c1cc2ccc(C([O])=O)cc2o1 + [H] (hydrogen atom) | 4.718 |
| C-C | CN(C)c1cc2cc[c]cc2o1 + O=[C]O | 4.718 |
| C-O | CN(C)c1cc2ccc([C]=O)cc2o1 + [OH] (hydroxyl radical) | 4.729 |
| C-H | CN(C)c1cc2[c]cc(C(=O)O)cc2o1 + [H] (hydrogen atom) | 4.931 |
| C-H | CN(C)c1cc2c[c]c(C(=O)O)cc2o1 + [H] (hydrogen atom) | 4.944 |
| C-H | CN(C)c1cc2ccc(C(=O)O)[c]c2o1 + [H] (hydrogen atom) | 5.029 |
| C-H | CN(C)c1[c]c2ccc(C(=O)O)cc2o1 + [H] (hydrogen atom) | 5.236 |

CN(C)c1cc2ccc(C(F)(F)F)cc2o1

| bond | radicals formed | enthalpy of homolysis (eV) |
| --- | --- | --- |
| C-N | [CH3] (methyl radical) + C[N]c1cc2ccc(C(F)(F)F)cc2o1 | 2.772 |
| C-H | [CH2]N(C)c1cc2ccc(C(F)(F)F)cc2o1 + [H] (hydrogen atom) | 3.993 |
| C-N | C[N]C + FC(F)(F)c1ccc2c[c]oc2c1 | 4.658 |
| C-C | CN(C)c1cc2cc[c]cc2o1 + F[C](F)F | 4.853 |
| C-H | CN(C)c1cc2[c]cc(C(F)(F)F)cc2o1 + [H] (hydrogen atom) | 4.939 |
| C-H | CN(C)c1cc2c[c]c(C(F)(F)F)cc2o1 + [H] (hydrogen atom) | 4.956 |
| C-H | CN(C)c1cc2ccc(C(F)(F)F)[c]c2o1 + [H] (hydrogen atom) | 5.042 |
| C-F | CN(C)c1cc2ccc([C](F)F)cc2o1 + [F] (fluorine atom) | 5.177 |
| C-H | CN(C)c1[c]c2ccc(C(F)(F)F)cc2o1 + [H] (hydrogen atom) | 5.239 |

CN(C)c1cc2ccc(C(N)=O)cc2o1

| bond | radicals formed | enthalpy of homolysis (eV) |
| --- | --- | --- |
| C-N | [CH3] (methyl radical) + C[N]c1cc2ccc(C(N)=O)cc2o1 | 2.751 |
| C-H | [CH2]N(C)c1cc2ccc(C(N)=O)cc2o1 + [H] (hydrogen atom) | 3.991 |
| C-N | CN(C)c1cc2ccc([C]=O)cc2o1 + [NH2] (amino radical) | 4.211 |
| C-C | CN(C)c1cc2cc[c]cc2o1 + N[C]=O | 4.428 |
| C-N | C[N]C + NC(=O)c1ccc2c[c]oc2c1 | 4.648 |
| N-H | CN(C)c1cc2ccc(C([NH])=O)cc2o1 + [H] (hydrogen atom) | 4.755 |
| C-H | CN(C)c1cc2c[c]c(C(N)=O)cc2o1 + [H] (hydrogen atom) | 4.814 |
| C-H | CN(C)c1cc2ccc(C(N)=O)[c]c2o1 + [H] (hydrogen atom) | 4.915 |
| C-H | CN(C)c1cc2[c]cc(C(N)=O)cc2o1 + [H] (hydrogen atom) | 4.924 |
| C-H | CN(C)c1[c]c2ccc(C(N)=O)cc2o1 + [H] (hydrogen atom) | 5.233 |

CN(C)c1cc2ccc(C=O)cc2o1

| bond | radicals formed | enthalpy of homolysis (eV) |
| --- | --- | --- |
| C-N | [CH3] (methyl radical) + C[N]c1cc2ccc(C=O)cc2o1 | 2.768 |
| C-H | CN(C)c1cc2ccc([C]=O)cc2o1 + [H] (hydrogen atom) | 3.943 |
| C-H | [CH2]N(C)c1cc2ccc(C=O)cc2o1 + [H] (hydrogen atom) | 4.003 |
| C-C | CN(C)c1cc2cc[c]cc2o1 + [CH]=O (formyl radical) | 4.401 |
| C-N | C[N]C + O=Cc1ccc2c[c]oc2c1 | 4.671 |
| C-H | CN(C)c1cc2c[c]c(C=O)cc2o1 + [H] (hydrogen atom) | 4.927 |
| C-H | CN(C)c1cc2[c]cc(C=O)cc2o1 + [H] (hydrogen atom) | 4.932 |
| C-H | CN(C)c1cc2ccc(C=O)[c]c2o1 + [H] (hydrogen atom) | 5.024 |
| C-H | CN(C)c1[c]c2ccc(C=O)cc2o1 + [H] (hydrogen atom) | 5.238 |

CN(C)c1cc2ccc(F)cc2o1

| bond | radicals formed | enthalpy of homolysis (eV) |
| --- | --- | --- |
| C-N | [CH3] (methyl radical) + C[N]c1cc2ccc(F)cc2o1 | 2.691 |
| C-H | [CH2]N(C)c1cc2ccc(F)cc2o1 + [H] (hydrogen atom) | 3.996 |
| C-N | C[N]C + Fc1ccc2c[c]oc2c1 | 4.615 |
| C-H | CN(C)c1cc2[c]cc(F)cc2o1 + [H] (hydrogen atom) | 4.927 |
| C-H | CN(C)c1cc2c[c]c(F)cc2o1 + [H] (hydrogen atom) | 5.003 |
| C-H | CN(C)c1cc2ccc(F)[c]c2o1 + [H] (hydrogen atom) | 5.091 |
| C-H | CN(C)c1[c]c2ccc(F)cc2o1 + [H] (hydrogen atom) | 5.232 |
| C-F | CN(C)c1cc2cc[c]cc2o1 + [F] (fluorine atom) | 5.468 |